Bond dissociation enthalpies, calculated (isolated molecules, 298.15 K, ±0.02 eV)

CC(=O)c1ncnc(B(O)O)n1:

| bond | radicals formed | bond dissociation enthalpy (eV) |
| --- | --- | --- |
| C-C | [CH3] + O=[C]c1ncnc(B(O)O)n1 | 3.733 |
| C-C | C[C]=O + OB(O)c1n[c]ncn1 | 3.578 |
| C-B | CC(=O)c1n[c]ncn1 + O[B]O | 4.607 |
| B-O | CC(=O)c1ncnc([B]O)n1 + [OH] | 6.277 |
| C-H | [CH2]C(=O)c1ncnc(B(O)O)n1 + [H] | 4.128 |
| C-H | CC(=O)c1n[c]nc(B(O)O)n1 + [H] | 4.661 |
| O-H | CC(=O)c1ncnc(B([O])O)n1 + [H] | 4.926 |

CS(=O)(=O)c1cc(=O)c2ccccc2o1:

| bond | radicals formed | bond dissociation enthalpy (eV) |
| --- | --- | --- |
| C-S | [CH3] + O=c1cc([S](=O)=O)oc2ccccc12 | 3.192 |
| C-S | C[S](=O)=O + O=c1c[c]oc2ccccc12 | 3.332 |
| C-H | [CH2]S(=O)(=O)c1cc(=O)c2ccccc2o1 + [H] | 4.542 |
| C-H | CS(=O)(=O)c1[c]c(=O)c2ccccc2o1 + [H] | 5.142 |
| C-H | CS(=O)(=O)c1cc(=O)c2[c]cccc2o1 + [H] | 5.014 |
| C-H | CS(=O)(=O)c1cc(=O)c2c[c]ccc2o1 + [H] | 4.935 |
| C-H | CS(=O)(=O)c1cc(=O)c2cc[c]cc2o1 + [H] | 4.915 |
| C-H | CS(=O)(=O)c1cc(=O)c2ccc[c]c2o1 + [H] | 5.010 |

CCC(=O)c1cccc(NC(C)=O)c1:

| bond | radicals formed | bond dissociation enthalpy (eV) |
| --- | --- | --- |
| C-C | [CH3] + [CH2]C(=O)c1cccc(NC(C)=O)c1 | 3.673 |
| C-C | [CH2]C + CC(=O)Nc1cccc([C]=O)c1 | 3.670 |
| C-C | CC[C]=O + CC(=O)Nc1c[c]ccc1 | 4.270 |
| C-N | CCC(=O)c1c[c]ccc1 + CC([NH])=O | 4.782 |
| C-N | CCC(=O)c1cccc([NH])c1 + C[C]=O | 3.631 |
| C-C | CCC(=O)c1cccc(N[C]=O)c1 + [CH3] | 3.825 |
| C-H | [CH2]CC(=O)c1cccc(NC(C)=O)c1 + [H] | 4.412 |
| C-H | C[CH]C(=O)c1cccc(NC(C)=O)c1 + [H] | 3.965 |
| C-H | CCC(=O)c1[c]ccc(NC(C)=O)c1 + [H] | 4.879 |
| C-H | CCC(=O)c1c[c]cc(NC(C)=O)c1 + [H] | 4.890 |
| C-H | CCC(=O)c1cc[c]c(NC(C)=O)c1 + [H] | 4.913 |
| N-H | CCC(=O)c1cccc([N]C(C)=O)c1 + [H] | 4.210 |
| C-H | [CH2]C(=O)Nc1cccc(C(=O)CC)c1 + [H] | 4.246 |
| C-H | CCC(=O)c1[c]c(NC(C)=O)ccc1 + [H] | 4.863 |

OB(O)c1ccon1:

| bond | radicals formed | bond dissociation enthalpy (eV) |
| --- | --- | --- |
| B-O | [OH] + O[B]c1ccon1 | 6.619 |
| C-B | O[B]O + [c]1ccon1 | 5.448 |
| O-H | [O]B(O)c1ccon1 + [H] | 5.129 |
| C-H | OB(O)c1[c]con1 + [H] | 5.287 |
| C-H | OB(O)c1c[c]on1 + [H] | 5.160 |